Calculated bond strengths (gas phase, 298.15 K, some bonds left out, machine-learned potential, ±0.5 kcal/mol)

N#Cc1cccc(C(=O)NCCO)c1:

bond	radicals formed	bond dissociation enthalpy (kcal/mol)
C-C	[C]#N + O=C(NCCO)c1c[c]ccc1	132.7
C-C	N#Cc1c[c]ccc1 + O=[C]NCCO	101.4
C-N	N#Cc1cccc([C]=O)c1 + [NH]CCO	97.1
C-N	N#Cc1cccc(C([NH])=O)c1 + [CH2]CO	96.8
C-C	[CH2]NC(=O)c1cccc(C#N)c1 + [CH2]O	81.6
C-O	[CH2]CNC(=O)c1cccc(C#N)c1 + hydroxyl radical ([OH])	96.1
C-H	N#Cc1[c]ccc(C(=O)NCCO)c1 + hydrogen atom ([H])	114.7
C-H	N#Cc1c[c]cc(C(=O)NCCO)c1 + hydrogen atom ([H])	113.4
C-H	N#Cc1cc[c]c(C(=O)NCCO)c1 + hydrogen atom ([H])	111.5
N-H	N#Cc1cccc(C(=O)[N]CCO)c1 + hydrogen atom ([H])	105.9
C-H	N#Cc1cccc(C(=O)N[CH]CO)c1 + hydrogen atom ([H])	92.9
C-H	N#Cc1cccc(C(=O)NC[CH]O)c1 + hydrogen atom ([H])	92.3
O-H	N#Cc1cccc(C(=O)NCC[O])c1 + hydrogen atom ([H])	105.4
C-H	N#Cc1[c]c(C(=O)NCCO)ccc1 + hydrogen atom ([H])	112.3

CCN=CCC(C)C:

bond	radicals formed	bond dissociation enthalpy (kcal/mol)
C-C	methyl radical ([CH3]) + [CH2]N=CCC(C)C	79.2
C-N	ethyl radical ([CH2]C) + CC(C)CC=[N]	74.7
C-C	[CH]=NCC + [CH2]C(C)C	90.1
C-C	[CH2]C=NCC + isopropyl radical (C[CH]C)	77.0
C-C	C[CH]CC=NCC + methyl radical ([CH3])	88.6
C-H	[CH2]CN=CCC(C)C + hydrogen atom ([H])	102.1
C-H	C[CH]N=CCC(C)C + hydrogen atom ([H])	86.0
C-H	CCN=[C]CC(C)C + hydrogen atom ([H])	96.5
C-H	CCN=C[CH]C(C)C + hydrogen atom ([H])	88.0
C-H	CCN=CC[C](C)C + hydrogen atom ([H])	97.2
C-H	[CH2]C(C)CC=NCC + hydrogen atom ([H])	101.8

NC(CCCO)B(O)O:

bond	radicals formed	bond dissociation enthalpy (kcal/mol)
C-N	amino radical ([NH2]) + OCCC[CH]B(O)O	80.2
C-C	N[CH]B(O)O + [CH2]CCO	71.5
C-C	[CH2]C(N)B(O)O + [CH2]CO	87.3
C-C	[CH2]CC(N)B(O)O + [CH2]O	85.2
C-O	[CH2]CCC(N)B(O)O + hydroxyl radical ([OH])	94.0
C-B	N[CH]CCCO + O[B]O	93.5
B-O	NC([B]O)CCCO + hydroxyl radical ([OH])	151.0
N-H	[NH]C(CCCO)B(O)O + hydrogen atom ([H])	98.9
C-H	N[C](CCCO)B(O)O + hydrogen atom ([H])	81.0
C-H	NC([CH]CCO)B(O)O + hydrogen atom ([H])	97.2
C-H	NC(C[CH]CO)B(O)O + hydrogen atom ([H])	98.0
C-H	NC(CC[CH]O)B(O)O + hydrogen atom ([H])	95.1
O-H	NC(CCC[O])B(O)O + hydrogen atom ([H])	104.5
O-H	NC(CCCO)B([O])O + hydrogen atom ([H])	108.3

NCc1ccc(Br)nn1:

bond	radicals formed	bond dissociation enthalpy (kcal/mol)
C-N	amino radical ([NH2]) + [CH2]c1ccc(Br)nn1	75.9
C-C	[CH2]N + Brc1cc[c]nn1	95.1
C-Br	NCc1cc[c]nn1 + bromine atom ([Br])	77.7
N-H	[NH]Cc1ccc(Br)nn1 + hydrogen atom ([H])	99.8
C-H	N[CH]c1ccc(Br)nn1 + hydrogen atom ([H])	76.3
C-H	NCc1[c]cc(Br)nn1 + hydrogen atom ([H])	111.6
C-H	NCc1c[c]c(Br)nn1 + hydrogen atom ([H])	112.4

COC(=O)CNC(=O)COC(C)=O:

bond	radicals formed	bond dissociation enthalpy (kcal/mol)
C-O	methyl radical ([CH3]) + CC(=O)OCC(=O)NCC([O])=O	89.5
C-O	methoxy radical (C[O]) + CC(=O)OCC(=O)NC[C]=O	101.5
C-C	CO[C]=O + [CH2]NC(=O)COC(C)=O	87.2
C-N	[CH2]C(=O)OC + CC(=O)OCC([NH])=O	93.7
C-N	COC(=O)C[NH] + CC(=O)OC[C]=O	98.5
C-C	COC(=O)CN[C]=O + [CH2]OC(C)=O	87.0
C-O	[CH2]C(=O)NCC(=O)OC + CC([O])=O	85.4
C-O	COC(=O)CNC(=O)C[O] + acetyl radical (C[C]=O)	98.6
C-C	COC(=O)CNC(=O)CO[C]=O + methyl radical ([CH3])	95.3
C-H	[CH2]OC(=O)CNC(=O)COC(C)=O + hydrogen atom ([H])	100.4
C-H	COC(=O)[CH]NC(=O)COC(C)=O + hydrogen atom ([H])	84.6
N-H	COC(=O)C[N]C(=O)COC(C)=O + hydrogen atom ([H])	109.5
C-H	COC(=O)CNC(=O)[CH]OC(C)=O + hydrogen atom ([H])	92.8
C-H	[CH2]C(=O)OCC(=O)NCC(=O)OC + hydrogen atom ([H])	98.5

NCOC(=O)CP(=O)(O)O:

bond	radicals formed	bond dissociation enthalpy (kcal/mol)
C-N	amino radical ([NH2]) + [CH2]OC(=O)CP(=O)(O)O	91.7
C-O	[CH2]N + [O]C(=O)CP(=O)(O)O	91.1
C-O	NC[O] + O=[C]CP(=O)(O)O	102.3
C-C	NCO[C]=O + [CH2]P(=O)(O)O	93.6
C-P	[CH2]C(=O)OCN + O=[P](O)O	89.7
O-P	NCOC(=O)C[P](=O)O + hydroxyl radical ([OH])	122.6
N-H	[NH]COC(=O)CP(=O)(O)O + hydrogen atom ([H])	104.3
C-H	N[CH]OC(=O)CP(=O)(O)O + hydrogen atom ([H])	97.6
C-H	NCOC(=O)[CH]P(=O)(O)O + hydrogen atom ([H])	97.5
O-H	NCOC(=O)CP([O])(=O)O + hydrogen atom ([H])	115.4

COC(=O)CC(C(=O)O)C1CC1:

bond	radicals formed	bond dissociation enthalpy (kcal/mol)
C-O	methyl radical ([CH3]) + [O]C(=O)CC(C(=O)O)C1CC1	87.7
C-O	methoxy radical (C[O]) + O=[C]CC(C(=O)O)C1CC1	101.1
C-C	CO[C]=O + [CH2]C(C(=O)O)C1CC1	94.9
C-C	[CH2]C(=O)OC + O=C(O)[CH]C1CC1	75.7
C-C	COC(=O)C[CH]C1CC1 + O=[C]O	89.9
C-O	COC(=O)CC([C]=O)C1CC1 + hydroxyl radical ([OH])	109.1
C-C	COC(=O)C[CH]C(=O)O + [CH]1CC1	92.3
C-H	[CH2]OC(=O)CC(C(=O)O)C1CC1 + hydrogen atom ([H])	99.8
C-H	COC(=O)[CH]C(C(=O)O)C1CC1 + hydrogen atom ([H])	94.7
C-H	COC(=O)C[C](C(=O)O)C1CC1 + hydrogen atom ([H])	89.2
O-H	COC(=O)CC(C([O])=O)C1CC1 + hydrogen atom ([H])	109.2
C-H	COC(=O)CC([C]1CC1)C(=O)O + hydrogen atom ([H])	106.2
C-H	COC(=O)CC(C(=O)O)C1[CH]C1 + hydrogen atom ([H])	108.5

C=CCCC(=O)OO:

bond	radicals formed	bond dissociation enthalpy (kcal/mol)
C-C	vinyl radical ([CH]=C) + [CH2]CC(=O)OO	101.0
C-C	allyl radical ([CH2]C=C) + [CH2]C(=O)OO	71.9
C-O	C=CCC[C]=O + [O]O	82.8
O-O	C=CCCC([O])=O + hydroxyl radical ([OH])	46.3
C-H	[CH]=CCCC(=O)OO + hydrogen atom ([H])	110.9
C-H	C=[C]CCC(=O)OO + hydrogen atom ([H])	108.3
C-H	C=C[CH]CC(=O)OO + hydrogen atom ([H])	86.2
C-H	C=CC[CH]C(=O)OO + hydrogen atom ([H])	95.0
O-H	C=CCCC(=O)O[O] + hydrogen atom ([H])	97.2